## Electron affinities of radicals, computed (gas phase, 298.15 K, ±0.6 kcal/mol)

radical: anion, electron affinity (kcal/mol)
[C]#CCCN=[N+]=[N-]: [C-]#CCCN=[N+]=[N-], 74.2
[CH2]C(=O)Oc1cccc2cc(C(=O)OC)[nH]c12: [CH2-]C(=O)Oc1cccc2cc(C(=O)OC)[nH]c12, 59.6
COC(=O)C1=Cc2cccc(OC(C)=O)c2[N]1: COC(=O)c1cc2cccc(OC(C)=O)c2[n-]1, 73.2